Calculated bond dissociation enthalpy by substituent (gas phase, 298.15 K, from a machine-learned potential, ±0.02 eV)

substituent	molecule	product	bond dissociation enthalpy (eV)
phenyl	O=C(COS(=O)(=O)O)OCc1ccccc1	O=C(COS(=O)(=O)O)O[CH]c1ccccc1 + [H]	3.819
cyano	N#CCOC(=O)COS(=O)(=O)O	N#C[CH]OC(=O)COS(=O)(=O)O + [H]	4.003
nitro	O=C(COS(=O)(=O)O)OC[N+](=O)[O-]	O=C(COS(=O)(=O)O)O[CH][N+](=O)[O-] + [H]	4.232
methylsulfonyl	CS(=O)(=O)COC(=O)COS(=O)(=O)O	CS(=O)(=O)[CH]OC(=O)COS(=O)(=O)O + [H]	4.281
methyl	CCOC(=O)COS(=O)(=O)O	C[CH]OC(=O)COS(=O)(=O)O + [H]	4.295
benzyl	O=C(COS(=O)(=O)O)OCCc1ccccc1	O=C(COS(=O)(=O)O)O[CH]Cc1ccccc1 + [H]	4.299
H	COC(=O)COS(=O)(=O)O	[CH2]OC(=O)COS(=O)(=O)O + [H]	4.378
fluoro	O=C(COS(=O)(=O)O)OCF	O=C(COS(=O)(=O)O)O[CH]F + [H]	4.454

substituent	molecule	product	bond dissociation enthalpy (eV)
aminomethyl	NCC(=S)CC1CCC1	NC[C]=S + [CH2]C1CCC1	3.649
H	S=CCC1CCC1	[CH]=S + [CH2]C1CCC1	3.661
carboxymethyl	O=C(O)CC(=S)CC1CCC1	O=C(O)C[C]=S + [CH2]C1CCC1	3.710
chloro	S=C(Cl)CC1CCC1	S=[C]Cl + [CH2]C1CCC1	3.714
hydroxymethyl	OCC(=S)CC1CCC1	OC[C]=S + [CH2]C1CCC1	3.752
methoxy	COC(=S)CC1CCC1	CO[C]=S + [CH2]C1CCC1	3.876

substituent	molecule	product	bond dissociation enthalpy (eV)
methylthio	CSc1ccc(C(C)(C)C)[nH]1	CSc1c[c]c(C(C)(C)C)[nH]1 + [H]	5.142
methoxy	COc1ccc(C(C)(C)C)[nH]1	COc1c[c]c(C(C)(C)C)[nH]1 + [H]	5.148
aminomethyl	CC(C)(C)c1ccc(CN)[nH]1	CC(C)(C)c1[c]cc(CN)[nH]1 + [H]	5.148
tert-butyl	CC(C)(C)c1ccc(C(C)(C)C)[nH]1	CC(C)(C)c1[c]cc(C(C)(C)C)[nH]1 + [H]	5.148
phenyl	CC(C)(C)c1ccc(-c2ccccc2)[nH]1	CC(C)(C)c1[c]cc(-c2ccccc2)[nH]1 + [H]	5.156
acetyl	CC(=O)c1ccc(C(C)(C)C)[nH]1	CC(=O)c1c[c]c(C(C)(C)C)[nH]1 + [H]	5.158
fluoro	CC(C)(C)c1ccc(F)[nH]1	CC(C)(C)c1[c]cc(F)[nH]1 + [H]	5.159
vinyl	C=Cc1ccc(C(C)(C)C)[nH]1	C=Cc1c[c]c(C(C)(C)C)[nH]1 + [H]	5.161
methoxycarbonyl	COC(=O)c1ccc(C(C)(C)C)[nH]1	COC(=O)c1c[c]c(C(C)(C)C)[nH]1 + [H]	5.162
ethynyl	C#Cc1ccc(C(C)(C)C)[nH]1	C#Cc1c[c]c(C(C)(C)C)[nH]1 + [H]	5.165
methylsulfonyl	CC(C)(C)c1ccc(S(C)(=O)=O)[nH]1	CC(C)(C)c1[c]cc(S(C)(=O)=O)[nH]1 + [H]	5.170
nitro	CC(C)(C)c1ccc([N+](=O)[O-])[nH]1	CC(C)(C)c1[c]cc([N+](=O)[O-])[nH]1 + [H]	5.181